**Reaction enthalpies from bond strengths (computed, gas phase, 298.15 K, bond dissociation enthalpies in kJ/mol, from a machine-learned potential, ±2 kJ/mol)**

CC(C)c1ccc(Cl)cc1 + F (hydrogen fluoride) -> CC(CF)c1ccc(Cl)cc1 + [H][H] (hydrogen)
Broken: C-H in CC(C)c1ccc(Cl)cc1 425.0, F-H in F (hydrogen fluoride) 570.3
Formed: C-F in CC(CF)c1ccc(Cl)cc1 473.0, H-H in [H][H] (hydrogen) 435.4
ΔH = 995.3 - 908.4 = 86.9 kJ/mol

CC(=O)CNC(=O)NCC(C)=O + N (ammonia) -> CC(=O)CNC(=O)NCC(N)=O + C (methane)
Broken: C-C in CC(=O)CNC(=O)NCC(C)=O 361.4, N-H in N (ammonia) 448.6
Formed: C-N in CC(=O)CNC(=O)NCC(N)=O 422.7, C-H in C (methane) 438.0
ΔH = 810.0 - 860.7 = -50.7 kJ/mol